Distorted molecules, computed positions (pm), relaxed positions (pm), forces (nN, ±0.014) and work on the way back, half of force times distance (zJ). Atoms in the order of the SMILES, hydrogens last

C#CC/C=C/C=C/CC(C)=O:

atom x y z x0 y0 z0 Fx Fy Fz work
C1 -136.7 -425.8 -135.3 -147.8 -418.0 -136.3 -4.752 2.377 0.602 35
C2 -224.7 -336.6 -122.1 -215.9 -319.5 -123.0 4.971 1.038 -0.128 31
C3 -285.5 -196.0 -101.1 -297.4 -199.6 -106.5 -4.993 -3.332 -4.364 47
C4 -212.0 -76.2 -47.8 -225.8 -83.9 -42.2 -4.381 -4.118 0.759 48
C5 -89.7 -102.1 1.3 -98.9 -85.0 0.0 -19.233 31.130 3.343 352
C6 -46.5 16.0 62.2 -34.8 30.0 61.3 -5.153 -0.283 -1.636 -31
C7 63.5 40.6 108.1 92.0 30.0 104.5 25.006 -2.924 3.026 366
C8 169.4 162.9 157.1 160.3 148.8 165.3 -4.636 -13.688 7.804 150
C9 270.0 197.9 78.5 272.1 195.5 73.3 14.748 -2.809 -9.056 42
C10 233.5 273.4 -52.5 231.4 282.4 -42.7 -11.051 -0.948 11.053 61
O11 390.7 149.6 100.2 386.8 161.7 91.9 -7.204 3.835 -1.264 42
H12 -106.7 -528.8 -142.4 -88.5 -505.3 -148.5 0.402 0.624 -0.039 11
H13 -323.5 -156.8 -206.8 -334.8 -168.6 -204.4 0.521 -2.047 2.987 13
H14 -382.0 -233.5 -43.6 -385.9 -224.6 -47.4 2.487 2.715 -1.270 10
H15 -291.2 10.4 -34.2 -284.9 6.2 -30.6 4.099 -2.247 -0.186 17
H16 -51.7 -174.0 -10.5 -39.8 -175.1 -11.6 15.682 -28.366 -4.116 111
H17 -96.5 102.9 73.1 -94.7 119.9 72.4 -5.724 3.587 -0.723 26
H18 149.0 -47.4 88.5 152.0 -59.7 93.5 -3.443 2.661 1.230 -18
H19 203.1 123.0 256.7 205.6 122.6 260.9 -0.194 0.722 -1.662 -4
H20 101.3 224.7 173.0 88.0 229.1 180.2 -8.573 10.449 2.408 89
H21 304.7 286.6 -113.3 314.4 293.9 -111.7 8.449 0.482 -7.672 37
H22 130.3 220.5 -93.6 145.2 239.1 -93.7 4.298 3.077 1.419 61
H23 222.6 376.1 2.3 201.2 380.2 -5.2 -1.329 -1.936 -2.515 20

Sum of the work: 1516 zJ. Energy above the relaxed shape: 1414 zJ

C[Si](C)(C)/C(=C\C(F)F)C1CC1:

atom x y z x0 y0 z0 Fx Fy Fz work
C1 -99.2 -211.3 64.8 -91.9 -203.9 67.4 1.558 2.040 -4.723 7
Si2 -104.6 -45.3 -49.4 -98.5 -53.8 -43.1 -0.032 -5.203 2.120 29
C3 -273.8 25.2 -30.9 -267.3 26.0 -33.3 23.213 24.879 13.171 70
C4 -60.3 -103.0 -218.8 -68.2 -104.7 -220.3 -13.223 -2.323 9.791 47
C5 26.1 66.7 4.2 42.4 63.0 5.6 7.987 -1.680 -1.051 67
C6 41.5 154.1 100.6 36.2 162.4 95.1 -4.116 5.837 3.321 26
C7 -88.4 206.8 183.4 -85.5 199.4 173.4 2.260 -6.910 -10.437 81
F8 -142.7 97.9 241.0 -127.4 94.8 251.2 -0.255 -0.503 3.448 16
F9 -53.2 304.4 253.3 -55.6 301.6 258.0 0.665 4.660 5.658 6
C10 176.2 27.8 -53.7 172.7 31.8 -60.7 -6.244 3.383 -7.397 44
C11 307.0 56.5 7.2 305.3 64.7 1.2 2.951 4.164 -2.562 22
C12 251.3 -82.3 -3.2 259.4 -78.5 -4.6 5.577 -2.952 -4.078 20
H13 0.5 -254.5 58.4 4.2 -254.7 58.6 0.104 -0.243 -0.530 0
H14 -172.5 -285.4 35.1 -170.0 -275.2 40.4 -0.332 0.098 0.347 1
H15 -104.6 -176.0 161.2 -106.1 -175.6 171.7 -1.221 0.738 3.884 21
H16 -296.7 39.7 71.3 -300.3 41.5 69.3 -0.627 0.137 1.359 0
H17 -262.7 141.7 -84.6 -270.4 121.5 -86.0 -1.108 -5.223 2.279 55
H18 -324.6 -22.4 -73.3 -339.7 -40.0 -81.5 -22.483 -19.391 -17.710 413
H19 -66.9 -32.3 -278.5 -66.6 -18.5 -287.2 -1.191 11.328 -8.983 117
H20 -135.6 -170.0 -254.8 -147.7 -171.4 -254.2 -1.061 -1.103 0.089 7
H21 19.8 -141.3 -238.7 26.4 -157.7 -231.4 14.608 -7.189 -1.923 100
H22 121.8 231.4 111.1 122.9 223.5 117.5 -0.260 -2.161 -0.002 8
H23 -163.6 228.7 108.7 -170.8 230.4 113.3 -0.397 1.675 0.010 3
H24 183.6 45.3 -175.6 169.8 35.3 -168.8 -0.832 -1.239 5.064 29
H25 384.5 93.9 -78.2 385.1 95.1 -64.8 -2.715 -1.579 4.150 26
H26 303.5 116.6 99.8 306.4 111.9 98.3 0.747 -1.314 -0.686 5
H27 235.6 -126.3 87.0 227.2 -122.9 88.5 -1.746 -1.762 3.811 7
H28 308.7 -152.9 -73.2 307.9 -145.7 -73.6 -1.825 1.836 1.579 7

Sum of the work: 1236 zJ. Energy above the relaxed shape: 1119 zJ

CC(=O)O/C=C/CCCO:

atom x y z x0 y0 z0 Fx Fy Fz work
C1 39.1 212.8 323.8 39.5 211.9 322.9 3.199 0.153 -1.173 1
C2 12.0 157.9 186.4 11.0 157.9 186.4 -1.563 0.224 -0.175 1
O3 -98.3 143.3 137.8 -98.4 142.1 138.4 0.972 0.128 0.583 0
O4 124.3 126.4 120.3 125.4 126.9 121.3 1.044 0.466 1.835 2
C5 108.6 84.1 -7.9 106.6 82.2 -9.9 -0.511 -1.510 -2.730 5
C6 113.2 -44.4 -42.4 113.8 -46.4 -40.1 0.688 -1.221 2.037 4
C7 91.6 -100.5 -179.5 90.5 -98.1 -178.4 -0.278 2.064 0.304 3
C8 -32.8 -187.7 -183.7 -34.2 -186.3 -188.1 -1.954 2.279 -5.003 14
C9 -165.2 -116.6 -144.3 -163.3 -117.1 -146.4 1.643 -0.384 0.331 1
O10 -176.6 -106.7 -2.6 -178.6 -108.7 -5.8 -2.035 -4.237 -2.104 10
H11 90.8 137.0 383.5 90.5 135.7 381.6 -0.262 0.068 -0.191 0
H12 -53.0 237.8 368.2 -53.5 239.9 370.8 -1.449 0.766 0.881 2
H13 111.6 298.9 317.0 106.0 297.7 315.4 -1.567 -1.238 0.074 5
H14 89.1 161.0 -81.0 85.7 160.8 -81.1 -0.003 0.409 0.019 0
H15 128.7 -118.7 39.4 131.4 -117.8 39.4 -0.183 1.046 -0.997 0
H16 80.1 -12.5 -246.6 80.4 -13.5 -247.0 0.049 -1.065 0.114 1
H17 178.5 -157.4 -212.1 177.5 -155.4 -211.2 0.084 -0.003 0.003 0
H18 -45.8 -219.7 -293.9 -44.5 -220.3 -291.4 0.301 0.378 2.524 3
H19 -22.2 -273.7 -126.0 -22.2 -275.3 -126.0 0.324 -2.433 1.689 2
H20 -170.9 -18.6 -192.5 -169.3 -17.8 -192.2 0.118 0.092 0.167 0
H21 -248.2 -174.9 -184.0 -248.0 -175.0 -183.4 -0.115 -0.112 0.504 0
H22 -145.8 -25.3 25.7 -146.4 -23.4 25.0 1.496 4.131 1.305 3

Sum of the work: 56 zJ. Energy above the relaxed shape: 57 zJ

COC(=O)C1=C[C@@H](CC(=O)O)C1:

atom x y z x0 y0 z0 Fx Fy Fz work
C1 -94.4 393.5 -123.3 -99.8 389.9 -131.4 -4.536 -0.528 -6.200 38
O2 -44.8 269.5 -105.6 -43.1 261.5 -103.5 1.080 -6.072 2.903 28
C3 -135.7 166.3 -76.5 -133.6 164.7 -82.0 -2.815 5.940 -3.165 1
O4 -257.0 180.0 -86.3 -253.0 182.1 -85.4 1.990 0.429 0.830 5
C5 -73.1 45.7 -55.3 -70.1 35.5 -53.6 6.366 -10.779 1.303 66
C6 61.1 -0.3 -57.2 57.1 -6.9 -45.7 -9.583 -3.570 2.323 44
C7 24.7 -153.5 -20.3 17.3 -149.7 -14.7 -8.348 17.428 16.583 110
C8 59.4 -200.2 130.0 58.6 -203.2 120.8 -1.036 -4.776 -10.171 54
C9 202.0 -217.0 127.4 207.1 -223.1 131.7 10.252 0.059 -2.256 21
O10 287.8 -192.5 33.8 287.9 -197.2 46.3 -6.319 -1.609 6.184 42
O11 240.5 -268.9 247.8 242.0 -274.2 251.5 -0.710 0.168 -0.266 -1
C12 -129.9 -112.4 -23.9 -130.8 -99.7 -24.4 2.421 5.775 -3.381 36
H13 -164.0 423.1 -51.3 -160.8 423.2 -47.8 -0.781 1.438 2.220 3
H14 -19.6 454.7 -159.4 -15.5 456.3 -146.2 3.075 2.661 0.964 15
H15 -152.0 388.3 -220.1 -161.6 385.4 -220.7 -0.534 0.287 1.237 2
H16 149.5 47.3 -67.8 153.3 40.7 -57.6 4.315 2.196 -0.654 -2
H17 49.1 -209.8 -82.9 44.9 -220.2 -93.2 6.218 -14.348 -14.996 139
H18 24.3 -131.3 192.8 28.4 -134.5 200.3 -1.935 3.939 4.489 7
H19 12.7 -303.3 142.4 10.1 -298.5 142.5 0.733 2.275 0.344 5
H20 334.0 -288.6 258.4 338.2 -283.0 250.1 0.231 0.461 -1.081 6
H21 -176.9 -99.8 69.8 -187.2 -106.3 68.5 -1.058 -1.117 1.623 8
H22 -197.7 -144.0 -106.0 -189.1 -143.2 -105.3 0.975 -0.259 1.165 4

Sum of the work: 631 zJ. Energy above the relaxed shape: 606 zJ